**Bonds broken and formed (calculated, gas phase, 298.15 K, bond dissociation enthalpies in kJ/mol, from a machine-learned potential, ±2 kJ/mol)**

FC(F)(F)c1nnco1 + hydrogen peroxide (OO) → OC(F)(F)F + Oc1nnco1; broken C-C in FC(F)(F)c1nnco1 465.9, O-O in hydrogen peroxide (OO) 209.5; formed C-O in OC(F)(F)F 479.6, C-O in Oc1nnco1 514.1; ΔH 675.4 - 993.7 = -318.3 kJ/mol

FC(F)(F)c1nnno1 + ammonia (N) → NF + FC(F)c1nnno1; broken F-C in FC(F)(F)c1nnno1 492.7, N-H in ammonia (N) 448.6; formed F-N in NF 291.8, C-H in FC(F)c1nnno1 405.9; ΔH 941.3 - 697.7 = 243.6 kJ/mol

FC(F)C1(Cl)CC1 + chlorine (ClCl) → hydrogen chloride (Cl) + FC(F)C1(Cl)CC1Cl; broken H-C in FC(F)C1(Cl)CC1 457.2, Cl-Cl in chlorine (ClCl) 242.0; formed H-Cl in hydrogen chloride (Cl) 431.1, C-Cl in FC(F)C1(Cl)CC1Cl 371.9; ΔH 699.2 - 803.0 = -103.8 kJ/mol